# Vibrations, calculated (isolated molecules, harmonic)

## C#C[C@@H](N)C(=O)NCO, C5H8N2O2

Vibrational wavenumbers, cm⁻¹: 40, 81, 115, 139, 212, 239, 262, 315, 372, 468, 494, 502, 546, 558, 649, 660, 678, 791, 862, 937, 964, 1050, 1086, 1096, 1160, 1212, 1266, 1300, 1314, 1406, 1412, 1446, 1509, 1550, 1667, 1734, 2177, 3028, 3070, 3151, 3459, 3487, 3573, 3623, 3798
Zero-point energy: 355.6 kJ/mol
Entropy at 298.15 K (vibrations below 60 cm^-1 counted as 60): 406.9 J/(mol K)
Rotational constants (GHz): 2.580, 1.106, 0.855

## CN(C)[C@@H]1CCC(=O)[C@H](Cc2ccccc2)C1, C15H21NO

Vibrational wavenumbers, cm⁻¹: 25, 40, 49, 68, 73, 129, 143, 176, 222, 235, 251, 257, 300, 316, 348, 359, 410, 411, 422, 466, 487, 517, 541, 561, 604, 629, 709, 712, 750, 782, 811, 850, 860, 876, 893, 910, 931, 937, 987, 998, 1004, 1019, 1033, 1050, 1067, 1071, 1081, 1100, 1112, 1121, 1128, 1138, 1160, 1172, 1187, 1198, 1210, 1221, 1234, 1266, 1276, 1300, 1314, 1322, 1331, 1339, 1353, 1360, 1363, 1382, 1401, 1419, 1445, 1473, 1479, 1485, 1490, 1490, 1492, 1503, 1509, 1514, 1525, 1533, 1632, 1654, 1770, 2952, 2957, 2995, 3002, 3023, 3029, 3042, 3053, 3071, 3080, 3088, 3100, 3100, 3118, 3119, 3130, 3164, 3169, 3185, 3194, 3206
Zero-point energy: 876.5 kJ/mol
Entropy at 298.15 K (vibrations below 60 cm^-1 counted as 60): 536.6 J/(mol K)
Rotational constants (GHz): 0.623, 0.314, 0.238

## N[C@@H](C(=O)N1CC[C@H]2CSCC[C@@H]2C1)c1c[nH]c(/C=N/O)n1, C14H21N5O2S

Vibrational wavenumbers, cm⁻¹: 19, 27, 40, 60, 77, 84, 104, 116, 133, 170, 176, 191, 203, 244, 257, 281, 296, 326, 347, 349, 383, 392, 404, 411, 415, 430, 445, 458, 484, 491, 529, 589, 599, 620, 675, 693, 710, 746, 772, 774, 782, 799, 829, 838, 849, 892, 904, 918, 932, 952, 956, 989, 998, 1003, 1023, 1026, 1038, 1071, 1087, 1108, 1109, 1112, 1135, 1151, 1164, 1188, 1202, 1217, 1221, 1231, 1254, 1261, 1270, 1284, 1305, 1308, 1312, 1325, 1333, 1340, 1353, 1373, 1380, 1384, 1394, 1396, 1405, 1412, 1434, 1466, 1473, 1479, 1480, 1484, 1488, 1494, 1507, 1562, 1594, 1633, 1682, 1729, 2995, 3006, 3008, 3023, 3024, 3026, 3029, 3030, 3033, 3062, 3079, 3094, 3103, 3142, 3154, 3168, 3269, 3484, 3592, 3657, 3838
Zero-point energy: 943.0 kJ/mol
Entropy at 298.15 K (vibrations below 60 cm^-1 counted as 60): 618.2 J/(mol K)
Rotational constants (GHz): 0.276, 0.249, 0.162